Conformers, calculated (isolated molecules, atoms numbered as in the SMILES, hydrogens last, machine-learned potential, ±0.1 kcal/mol)

CC[P@@](C)c1nc(N)c(S(N)(=O)=O)nc1N

conformer: shape | energy above the lowest (kcal/mol)
1: C1-C2-P3-C4 -51°; C2-P3-C5-N6 -105°; N6-C7-N8-H25 160°; C7-C9-S10-N11 141°; C9-S10-N11-H27 -67°; hydrogen bond N8-H···O13 2.04 Å | 0.00
2: C1-C2-P3-C4 72°; C2-P3-C5-N6 2°; N6-C7-N8-H25 160°; C7-C9-S10-N11 142°; C9-S10-N11-H27 -67°; hydrogen bond N8-H···O13 2.05 Å | 0.62
3: C1-C2-P3-C4 -33°; C2-P3-C5-N6 6°; N6-C7-N8-H25 -17°; C7-C9-S10-N11 -141°; C9-S10-N11-H27 -60°; hydrogen bond N8-H···O12 2.05 Å | 1.14
4: C1-C2-P3-C4 -179°; C2-P3-C5-N6 -2°; N6-C7-N8-H25 -161°; C7-C9-S10-N11 108°; C9-S10-N11-H27 111°; hydrogen bond N8-H···O13 1.99 Å | 1.80
5: C1-C2-P3-C4 -34°; C2-P3-C5-N6 8°; N6-C7-N8-H25 -163°; C7-C9-S10-N11 116°; C9-S10-N11-H27 111°; hydrogen bond N8-H···O13 1.99 Å | 3.02

CC[P@@](C)c1ncnc(/C(O)=N/c2nnon2)n1

1: C1-C2-P3-C4 -44°; C2-P3-C5-N6 -145°; N8-C9-C10-O11 -1°; C9-C10-O11-H28 0°; C10-N12-C13-N14 -54°; hydrogen bond O11-H···N8 1.96 Å | 0.00
2: C1-C2-P3-C4 172°; C2-P3-C5-N6 -152°; N8-C9-C10-O11 0°; C9-C10-O11-H28 0°; C10-N12-C13-N14 54°; hydrogen bond O11-H···N8 1.97 Å | 0.26
3: C1-C2-P3-C4 72°; C2-P3-C5-N6 -145°; N8-C9-C10-O11 0°; C9-C10-O11-H28 0°; C10-N12-C13-N14 56°; hydrogen bond O11-H···N8 1.97 Å | 0.41
4: C1-C2-P3-C4 -45°; C2-P3-C5-N6 44°; N8-C9-C10-O11 -180°; C9-C10-O11-H28 0°; C10-N12-C13-N14 52°; hydrogen bond O11-H···N18 1.95 Å | 0.67
5: C1-C2-P3-C4 170°; C2-P3-C5-N6 37°; N8-C9-C10-O11 1°; C9-C10-O11-H28 0°; C10-N12-C13-N14 54°; hydrogen bond O11-H···N8 1.97 Å | 0.69

CC[P@@](C)c1ncnc(F)c1[C@@H](O)CS[C@@H]1CCc2ncncc21

1: C1-C2-P3-C4 -176°; C2-P3-C5-N6 -51°; C9-C11-C12-O13 130°; C11-C12-O13-H35 68°; C11-C12-C14-S15 177° | 0.00
2: C1-C2-P3-C4 75°; C2-P3-C5-N6 -54°; C9-C11-C12-O13 -52°; C11-C12-O13-H35 63°; C11-C12-C14-S15 68° | 1.32
3: C1-C2-P3-C4 -172°; C2-P3-C5-N6 -52°; C9-C11-C12-O13 -34°; C11-C12-O13-H35 71°; C11-C12-C14-S15 -64° | 1.42
4: C1-C2-P3-C4 -175°; C2-P3-C5-N6 -66°; C9-C11-C12-O13 127°; C11-C12-O13-H35 176°; C11-C12-C14-S15 62° | 2.57
5: C1-C2-P3-C4 -47°; C2-P3-C5-N6 -83°; C9-C11-C12-O13 134°; C11-C12-O13-H35 77°; C11-C12-C14-S15 61° | 2.62

CC[P@@](C)c1ncnc(F)c1[C@@H](O)CS[C@H]1CCc2ncncc21

1: C1-C2-P3-C4 -174°; C2-P3-C5-N6 -41°; C9-C11-C12-O13 132°; C11-C12-O13-H35 62°; C11-C12-C14-S15 169° | 0.00
2: C1-C2-P3-C4 -170°; C2-P3-C5-N6 -46°; C9-C11-C12-O13 133°; C11-C12-O13-H35 65°; C11-C12-C14-S15 54° | 0.87
3: C1-C2-P3-C4 73°; C2-P3-C5-N6 -57°; C9-C11-C12-O13 155°; C11-C12-O13-H35 57°; C11-C12-C14-S15 -60° | 1.36
4: C1-C2-P3-C4 -173°; C2-P3-C5-N6 -58°; C9-C11-C12-O13 -56°; C11-C12-O13-H35 171°; C11-C12-C14-S15 -180° | 1.87
5: C1-C2-P3-C4 -171°; C2-P3-C5-N6 -52°; C9-C11-C12-O13 150°; C11-C12-O13-H35 58°; C11-C12-C14-S15 -62° | 1.99

CC[P@@](C)c1ncnc(F)c1[C@H](O)CS[C@H]1CCc2ncncc21

1: C1-C2-P3-C4 -173°; C2-P3-C5-N6 -54°; C9-C11-C12-O13 -130°; C11-C12-O13-H35 -67°; C11-C12-C14-S15 -53° | 0.00
2: C1-C2-P3-C4 -174°; C2-P3-C5-N6 -41°; C9-C11-C12-O13 -138°; C11-C12-O13-H35 -70°; C11-C12-C14-S15 -171° | 1.59
3: C1-C2-P3-C4 -173°; C2-P3-C5-N6 -51°; C9-C11-C12-O13 -138°; C11-C12-O13-H35 -62°; C11-C12-C14-S15 -170° | 2.99
4: C1-C2-P3-C4 -51°; C2-P3-C5-N6 -110°; C9-C11-C12-O13 67°; C11-C12-O13-H35 -168°; C11-C12-C14-S15 -179° | 3.54
5: C1-C2-P3-C4 78°; C2-P3-C5-N6 -14°; C9-C11-C12-O13 -131°; C11-C12-O13-H35 -176°; C11-C12-C14-S15 -61° | 3.70

CC[P@@](C)c1nn[nH]n1

1: C1-C2-P3-C4 75°; C2-P3-C5-N6 52° | 0.00
2: C1-C2-P3-C4 -45°; C2-P3-C5-N6 -130° | 0.02
3: C1-C2-P3-C4 76°; C2-P3-C5-N6 -134° | 0.07
4: C1-C2-P3-C4 177°; C2-P3-C5-N6 22° | 0.11
5: C1-C2-P3-C4 -180°; C2-P3-C5-N6 -123° | 0.16

18
CC[P@@](C)c1nn[nH]n1 conformer 1, 0.00 kcal/mol
C -2.648 -0.208 0.731
C -1.458 0.025 -0.195
P -0.029 0.748 0.716
C 0.589 -0.719 1.628
C 1.167 0.721 -0.655
N 0.909 1.264 -1.877
N 1.996 1.120 -2.588
N 2.860 0.520 -1.796
N 2.407 0.242 -0.583
H -2.414 -0.941 1.503
H -2.946 0.716 1.226
H -3.503 -0.581 0.171
H -1.153 -0.903 -0.681
H -1.716 0.735 -0.981
H 0.640 -1.603 0.993
H 1.582 -0.506 2.018
H -0.074 -0.913 2.470
H 3.789 0.285 -2.100

18
CC[P@@](C)c1nn[nH]n1 conformer 2, 0.02 kcal/mol
C 0.443 -0.348 1.873
C -0.409 -1.315 1.063
P -1.234 -0.666 -0.454
C -1.930 0.931 0.118
C 0.235 -0.012 -1.308
N 0.336 1.243 -1.827
N 1.505 1.313 -2.412
N 2.060 0.134 -2.234
N 1.325 -0.736 -1.561
H 0.906 -0.861 2.716
H -0.152 0.471 2.272
H 1.240 0.079 1.264
H -1.211 -1.731 1.677
H 0.187 -2.165 0.725
H -1.186 1.588 0.562
H -2.714 0.717 0.844
H -2.378 1.441 -0.732
H 2.978 -0.083 -2.585

18
CC[P@@](C)c1nn[nH]n1 conformer 3, 0.07 kcal/mol
C 2.508 -0.744 -0.726
C 0.983 -0.712 -0.702
P 0.347 -0.219 0.957
C 0.672 1.585 0.940
C -1.424 -0.158 0.540
N -2.265 0.850 0.899
N -3.459 0.506 0.487
N -3.309 -0.667 -0.090
N -2.071 -1.137 -0.090
H 2.930 0.243 -0.539
H 2.897 -1.423 0.033
H 2.872 -1.079 -1.696
H 0.593 -0.030 -1.461
H 0.576 -1.702 -0.912
H 0.332 2.055 0.018
H 0.157 2.046 1.780
H 1.742 1.747 1.062
H -4.081 -1.162 -0.502

18
CC[P@@](C)c1nn[nH]n1 conformer 4, 0.11 kcal/mol
C -0.541 -0.617 -2.412
C -0.571 0.529 -1.406
P 0.939 0.600 -0.357
C 0.582 2.107 0.633
C 0.472 -0.633 0.903
N -0.450 -1.621 0.736
N -0.458 -2.318 1.844
N 0.434 -1.748 2.626
N 1.051 -0.702 2.101
H -1.416 -0.580 -3.060
H 0.348 -0.562 -3.039
H -0.543 -1.577 -1.900
H -0.599 1.489 -1.928
H -1.458 0.472 -0.775
H -0.441 2.118 1.008
H 1.273 2.152 1.472
H 0.746 2.981 0.004
H 0.629 -2.091 3.551